Calculated isomers (isolated molecules, 298.15 K)

**C18H20N4OS (±0.3 kcal/mol)**

isomer: relative enthalpy (kcal/mol)
C=Cc1cc(CC(=O)[C@@H]2c3scnc3[C@H](CN)C[C@H]2C=C)cnn1: 0.0
C=Cc1cc(CC(=O)[C@@H]2c3scnc3[C@H](CN)C[C@@H]2C=C)cnn1: 0.4
C=Cc1cc(CC(=O)[C@@H]2c3scnc3[C@@H](CN)C[C@H]2C=C)cnn1: 1.7
C=Cc1cc(CC(=O)[C@@H]2c3scnc3[C@@H](CN)C[C@@H]2C=C)cnn1: 2.7

**C7H11NO2 (±0.5 kcal/mol)**

NC(=O)[C@@H]1C=CCC[C@H]1O: 0.0
COc1cc(C(C)C)no1: 46.0
O=C1C[C@@H](C2CC2)CN1O: 52.1
C=CCC[C@@H](C=C)[N+](=O)[O-]: 93.3

**C3H4O5S (±0.19 kcal/mol)**

O=C/C=C\OS(=O)(=O)O: 0.0
O=C/C=C/OS(=O)(=O)O: 0.5

**C12H17N (±0.2 kcal/mol)**

CC[C@@H]1c2cccnc2CC[C@H]1C: 0.0
CC[C@@H]1c2cccnc2CC[C@@H]1C: 0.8

**C14H25N3OS2 (±0.3 kcal/mol)**

CS[C@@H]1CNC[C@@H](C(=O)N[C@@H]2SCC[C@H]3CCN[C@@H]32)C1: 0.0
CS[C@@H]1CNC[C@@H](C(=O)N[C@H]2SCC[C@H]3CCN[C@H]32)C1: 2.8
CS[C@@H]1CNC[C@H](C(=O)N[C@@H]2SCC[C@@H]3CCN[C@@H]32)C1: 3.9
CS[C@@H]1CNC[C@@H](C(=O)N[C@@H]2SCC[C@@H]3CCN[C@@H]32)C1: 6.0

**C7H7BrO2 (±0.2 kcal/mol)**

C#CC[C@@H]1COC(=O)[C@H]1Br: 0.0
C#CC[C@@H]1COC(=O)[C@@H]1Br: 0.3

**C10H13NO3 (±0.2 kcal/mol)**

N[C@@](O)(C[C@H]1CO1)Oc1ccccc1: 0.0
N[C@@](O)(C[C@@H]1CO1)Oc1ccccc1: 0.1

**C10H13FN2OS (±0.2 kcal/mol)**

O[C@@H](c1ncns1)[C@@H]1CC[C@@H]2CC[C@@]21F: 0.0
O[C@@H](c1ncns1)[C@H]1CC[C@@H]2CC[C@@]21F: 0.1
O[C@@H](c1ncns1)[C@@H]1CC[C@@H]2CC[C@]21F: 19.3